## Isomers of C5H10N2O, computed (isolated molecules, 298.15 K, ±0.8 kJ/mol)

isomer: relative enthalpy (kJ/mol)
CC[C@@H]1N[C@@H]1C(N)=O: 2
CC[C@@H]1N[C@H]1C(N)=O: 0